Heats of reaction (computed, isolated molecules, 298.15 K, machine-learned potential, ±0.6 kcal/mol)

reaction,type,reaction enthalpy (kcal/mol)
C=C(C)COC(=O)O + methylamine (CN) -> C=C(C)COC(=O)NC + water (O),condensation of the acid with methylamine,-8.6